# Isomers, calculated (gas phase, 298.15 K)

## C9H12O4 (±1 kJ/mol)

isomer: relative enthalpy (kJ/mol)
C=C(C)COC(=O)/C=C/OC(C)=O: 0
C=C(C)COC(=O)/C=C\OC(C)=O: 9

## C6H9ClOS (±0.8 kJ/mol)

O=C[C@@H]1CCCS[C@H]1Cl: 0
O=C[C@@H]1CCCS[C@@H]1Cl: 2

## C12H13FO (±1 kJ/mol)

Cc1ccc([C@@H](C=O)/C=C/CF)cc1: 0
Cc1ccc([C@@H](C=O)/C=C\CF)cc1: 7

## C10H17NO3 (±3 kJ/mol)

CC(C)(C)CNC(=O)[C@@H](C=O)CC=O: 0
CC(=O)O[C@@H]1CCC(=O)[C@@H](N(C)C)C1: 26